Proton affinities, calculated (gas phase, 298.15 K, ±0.5 kcal/mol):

O=[N+]([O-])c1nc(F)co1:

ion formed: atom | proton affinity (kcal/mol)
- O=[N+]([O-])c1[nH+]c(F)co1: N | 184.0

CCCC(=O)N(C)CCO:

- CCCC(=[OH+])N(C)CCO: O | 225.0

COC(Cc1ccc(C(F)(F)F)cc1)OC:

- COC(Cc1ccc(C(F)(F)F)cc1)[OH+]C: O | 196.6

c1ncncn1:

- c1nc[nH+]cn1: N | 200.6

CC=NCC(N)=O:

- CC=[NH+]CC(N)=O: N | 224.2
- CC=NCC(N)=[OH+]: O | 216.7

COC(=O)C1CCC(Cc2ccccc2)CC1:

- COC(=[OH+])C1CCC(Cc2ccccc2)CC1: O | 204.1